Computed bonds broken and formed (gas phase, 298.15 K, bond dissociation enthalpies in kJ/mol, ±1.9 kJ/mol)

COCBr + water (O) -> OCOCBr + hydrogen ([H][H]): ΔH 58 kJ/mol
  broken: C-H in COCBr 412, O-H in water (O) 496
  formed: C-O in OCOCBr 415, H-H in hydrogen ([H][H]) 435

OB(O)c1cncnn1 + methane (C) -> CB(O)O + c1cnncn1: ΔH 2 kJ/mol
  broken: B-C in OB(O)c1cncnn1 461, C-H in methane (C) 438
  formed: B-C in CB(O)O 441, C-H in c1cnncn1 456

CCC(C)C(F)F + water (O) -> CCC(C)O + FCF: ΔH 65 kJ/mol
  broken: C-C in CCC(C)C(F)F 394, O-H in water (O) 496
  formed: C-O in CCC(C)O 400, C-H in FCF 425

CC#CCCC#N + hydrogen ([H][H]) -> CC#CCC + hydrogen cyanide (C#N): ΔH -13 kJ/mol
  broken: C-C in CC#CCCC#N 508, H-H in hydrogen ([H][H]) 435
  formed: C-H in CC#CCC 428, C-H in hydrogen cyanide (C#N) 528

COc1cocc1N + hydrogen fluoride (F) -> NF + COc1ccoc1: ΔH 225 kJ/mol
  broken: N-C in COc1cocc1N 453, F-H in hydrogen fluoride (F) 570
  formed: N-F in NF 292, C-H in COc1ccoc1 506